**Bonds broken and formed, computed (isolated molecules, 298.15 K, bond dissociation enthalpies in kcal/mol, machine-learned potential, ±0.6 kcal/mol)**

COC(=O)C1CC(Cl)CCC1C(C)=O + [H][H] (hydrogen) -> Cl (hydrogen chloride) + COC(=O)C1CCCCC1C(C)=O: ΔH -12.8 kcal/mol
  broken: Cl-C in COC(=O)C1CC(Cl)CCC1C(C)=O 85.4, H-H in [H][H] (hydrogen) 104.1
  formed: Cl-H in Cl (hydrogen chloride) 103.0, C-H in COC(=O)C1CCCCC1C(C)=O 99.3

COC(=O)C1CC(NC(C)=O)CCC1O + CCl (chloromethane) -> COC(C)=O (methyl acetate) + CC(=O)NC1CCC(O)C(Cl)C1: ΔH -2.4 kcal/mol
  broken: C-C in COC(=O)C1CC(NC(C)=O)CCC1O 95.7, C-Cl in CCl (chloromethane) 83.6
  formed: C-C in COC(C)=O (methyl acetate) 94.5, C-Cl in CC(=O)NC1CCC(O)C(Cl)C1 87.2